Bonds broken and formed (computed, isolated molecules, 298.15 K, bond dissociation enthalpies in kJ/mol, from a machine-learned potential, ±2 kJ/mol):

CCC=CCOO + methane (C) -> CCC=CCC + hydrogen peroxide (OO); broken C-O in CCC=CCOO 232.2, C-H in methane (C) 438.0; formed C-C in CCC=CCC 313.3, O-H in hydrogen peroxide (OO) 363.8; ΔH 670.2 - 677.1 = -6.9 kJ/mol

COCC=CCOO + hydrogen peroxide (OO) -> COC(O)C=CCOO + water (O); broken C-H in COCC=CCOO 344.4, O-O in hydrogen peroxide (OO) 209.5; formed C-O in COC(O)C=CCOO 352.0, H-O in water (O) 496.4; ΔH 553.9 - 848.4 = -294.5 kJ/mol

CP(C)C=CCOO + methane (C) -> CC=CCOO + CPC; broken C-P in CP(C)C=CCOO 360.4, C-H in methane (C) 438.0; formed C-C in CC=CCOO 428.8, P-H in CPC 335.3; ΔH 798.4 - 764.1 = 34.3 kJ/mol